# Isomers of C17H18N2OS2 (calculated, gas phase, 298.15 K, from a machine-learned potential, ±0.9 kcal/mol)

isomer: relative enthalpy (kcal/mol)
- O=C(Nc1ccc2cccnc2c1)[C@@H]1SC[C@@H]2SCCC[C@H]21: 0.0
- OC[C@@H]1N[C@H](C#Cc2nc(Cc3ccccc3)cs2)CCS1: 68.3